Tautomers (computed, gas phase, 298.15 K, machine-learned potential, ±2 kJ/mol):

{"tautomer_a": "CC(=O)NCSC(=O)CB(O)O", "tautomer_b": "C=C(O)NCSC(O)=CB(O)O", "delta_h_a_to_b_kj_per_mol": 165.7, "delta_g_a_to_b_kj_per_mol": 170.0}
{"tautomer_a": "CC(=O)NCSC(=O)CB(O)O", "tautomer_b": "CC(O)=NCSC(O)=CB(O)O", "delta_h_a_to_b_kj_per_mol": 116.5, "delta_g_a_to_b_kj_per_mol": 120.1}
{"tautomer_a": "CC(=O)NCSC(=O)CB(O)O", "tautomer_b": "CC(=O)NCSC(O)=CB(O)O", "delta_h_a_to_b_kj_per_mol": 61.8, "delta_g_a_to_b_kj_per_mol": 62.6}
{"tautomer_a": "CC(=O)NCSC(=O)CB(O)O", "tautomer_b": "C=C(O)NCSC(=O)CB(O)O", "delta_h_a_to_b_kj_per_mol": 102.8, "delta_g_a_to_b_kj_per_mol": 106.7}